Heats of reaction (calculated, gas phase, 298.15 K, ±0.03 eV)

reaction: type | heat of reaction (eV) | ΔG (eV)
CC(=O)Oc1ncccc1O + C -> CC + O=COc1ncccc1O: exchange of groups with methane | 0.447 | 0.398
CC(=O)Oc1ncccc1S(C)(=O)=O + C -> CC + CS(=O)(=O)c1cccnc1OC=O: exchange of groups with methane | 0.497 | 0.436
CC(=O)c1cccnc1-c1ccccc1 + C#N -> CC(O)(C#N)c1cccnc1-c1ccccc1: addition of hydrogen cyanide to the carbonyl group | -0.236 | 0.282
CC(=O)c1cccnc1Br + CN -> CN=C(C)c1cccnc1Br + O: imine formation with methylamine | -0.118 | -0.068
CC(=O)c1cccnc1C#N + C -> CC + N#Cc1ncccc1C=O: exchange of groups with methane | 0.343 | 0.299
CC(=O)c1cccnc1C(=O)O + C -> CC(=O)c1cccnc1C + O=CO: exchange of groups with methane | 0.284 | 0.206
CC(=O)c1cccnc1C(C)(C)C + NO -> CC(=NO)c1cccnc1C(C)(C)C + O: oxime formation | -0.497 | -0.438
CC(=O)c1cccnc1C(F)(F)F + C -> CC + O=Cc1cccnc1C(F)(F)F: exchange of groups with methane | 0.287 | 0.263
CC(=O)c1cccnc1C(N)=O + CO -> COC(C)(O)c1cccnc1C(N)=O: addition of methanol to the carbonyl group | -0.418 | 0.218
CC(=O)c1cccnc1C1CC1 + ClCl -> CC(=O)c1cccnc1C1CC1Cl + Cl: chlorination of a saturated carbon | -1.212 | -1.185
CC(=O)c1cccnc1C=O + [H][H] -> CC(O)c1cccnc1C=O: hydrogenation of the C=O bond | -0.745 | -0.310
CC(=O)c1cccnc1Cc1ccccc1 + O[N+](=O)[O-] -> CC(=O)c1ccc([N+](=O)[O-])nc1Cc1ccccc1 + O: nitration of the aromatic ring with nitric acid | -1.237 | -1.170